Calculated conformers (gas phase, atoms numbered as in the SMILES, hydrogens last, ±0.1 kcal/mol)

**N#CCBc1ccc(F)cc1**

conformer: shape | energy above the lowest (kcal/mol)
- 1: C2-C3-B4-C5 -2°; C3-B4-C5-C6 -1° | 0.00
- 2: C2-C3-B4-C5 -180°; C3-B4-C5-C6 0° | 0.97

**FC(F)[C@H]1[C@H]2CCCO[C@H]2C[C@H]1OCC[C@@H]1C[C@@H]2CCCC[C@@H]2N1**

- 1: F1-C2-C4-C5 63°; C11-C12-O13-C14 -82°; C12-O13-C14-C15 -91°; O13-C14-C15-C16 -70°; C14-C15-C16-C17 -166° | 0.00
- 2: F1-C2-C4-C5 62°; C11-C12-O13-C14 -79°; C12-O13-C14-C15 -180°; O13-C14-C15-C16 174°; C14-C15-C16-C17 -71° | 0.20
- 3: F1-C2-C4-C5 61°; C11-C12-O13-C14 -74°; C12-O13-C14-C15 -74°; O13-C14-C15-C16 -53°; C14-C15-C16-C17 -61° | 0.82
- 4: F1-C2-C4-C5 -47°; C11-C12-O13-C14 -167°; C12-O13-C14-C15 175°; O13-C14-C15-C16 89°; C14-C15-C16-C17 74° | 1.95
- 5: F1-C2-C4-C5 59°; C11-C12-O13-C14 -142°; C12-O13-C14-C15 100°; O13-C14-C15-C16 -65°; C14-C15-C16-C17 -65° | 2.94

**FC(F)[C@H]1[C@H]2CCCO[C@@H]2C[C@H]1OCC[C@@H]1C[C@@H]2CCCC[C@@H]2N1**

- 1: F1-C2-C4-C5 69°; C11-C12-O13-C14 -72°; C12-O13-C14-C15 179°; O13-C14-C15-C16 -61°; C14-C15-C16-C17 -65°; C4 on C5 equatorial; C11 on C10 equatorial; C17 on C18 equatorial; N24 on C23 axial | 0.00
- 2: F1-C2-C4-C5 169°; C11-C12-O13-C14 -157°; C12-O13-C14-C15 80°; O13-C14-C15-C16 52°; C14-C15-C16-C17 172°; C4 on C5 equatorial; C11 on C10 equatorial; C17 on C18 equatorial; N24 on C23 axial | 1.87
- 3: F1-C2-C4-C5 -69°; C11-C12-O13-C14 -159°; C12-O13-C14-C15 -177°; O13-C14-C15-C16 -60°; C14-C15-C16-C17 -64°; C4 on C5 equatorial; C11 on C10 equatorial; C17 on C18 equatorial; N24 on C23 axial | 2.51
- 4: F1-C2-C4-C5 71°; C11-C12-O13-C14 -77°; C12-O13-C14-C15 175°; O13-C14-C15-C16 -56°; C14-C15-C16-C17 -56° | 3.68
- 5: F1-C2-C4-C5 64°; C11-C12-O13-C14 -115°; C12-O13-C14-C15 77°; O13-C14-C15-C16 177°; C14-C15-C16-C17 -174° | 4.49

**FC(F)[C@H]1[C@H]2CCCO[C@@H]2C[C@@H]1OCC[C@@H]1C[C@H]2CCCC[C@H]2N1**

- 1: F1-C2-C4-C5 -50°; C11-C12-O13-C14 79°; C12-O13-C14-C15 154°; O13-C14-C15-C16 -86°; C14-C15-C16-C17 166° | 0.00
- 2: F1-C2-C4-C5 -180°; C11-C12-O13-C14 66°; C12-O13-C14-C15 164°; O13-C14-C15-C16 -94°; C14-C15-C16-C17 161° | 1.32
- 3: F1-C2-C4-C5 -178°; C11-C12-O13-C14 68°; C12-O13-C14-C15 -179°; O13-C14-C15-C16 -173°; C14-C15-C16-C17 64° | 1.90
- 4: F1-C2-C4-C5 -51°; C11-C12-O13-C14 152°; C12-O13-C14-C15 84°; O13-C14-C15-C16 59°; C14-C15-C16-C17 -176° | 2.24
- 5: F1-C2-C4-C5 -52°; C11-C12-O13-C14 -61°; C12-O13-C14-C15 175°; O13-C14-C15-C16 175°; C14-C15-C16-C17 170° | 2.61